# Computed reaction enthalpies from bond strengths (gas phase, 298.15 K, bond dissociation enthalpies in kcal/mol, ±0.5 kcal/mol)

CCCC(=O)OCCO + methane, C → propane, CCC + CC(=O)OCCO; broken C-C in CCCC(=O)OCCO 85.8, C-H in methane, C 104.7; formed C-C in propane, CCC 89.0, C-H in CC(=O)OCCO 98.6; ΔH 190.5 - 187.6 = 2.9 kcal/mol

CCCC(=O)OCCl + hydrogen fluoride, F → fluoromethane, CF + CCC(=O)OCCl; broken C-C in CCCC(=O)OCCl 90.0, F-H in hydrogen fluoride, F 136.3; formed C-F in fluoromethane, CF 110.3, C-H in CCC(=O)OCCl 101.1; ΔH 226.3 - 211.4 = 14.9 kcal/mol

CCCC(=O)OCN + hydrogen sulfide, S → CCS + CC(=O)OCN; broken C-C in CCCC(=O)OCN 85.6, S-H in hydrogen sulfide, S 90.9; formed C-S in CCS 74.3, C-H in CC(=O)OCN 98.5; ΔH 176.5 - 172.8 = 3.7 kcal/mol

CCCC(=O)OCO + hydrogen peroxide, OO → OCOO + CCCC(=O)O; broken O-C in CCCC(=O)OCO 99.2, O-O in hydrogen peroxide, OO 50.1; formed O-O in OCOO 43.5, C-O in CCCC(=O)O 109.4; ΔH 149.3 - 152.9 = -3.6 kcal/mol

CCCC(=O)OCSC + water, O → CSCOC(=O)CO + ethane, CC; broken C-C in CCCC(=O)OCSC 85.8, O-H in water, O 118.6; formed C-O in CSCOC(=O)CO 90.8, C-H in ethane, CC 101.0; ΔH 204.4 - 191.8 = 12.6 kcal/mol

CCCOC(=O)CC + hydrogen chloride, Cl → CCC(=O)OCC(C)Cl + hydrogen, [H][H]; broken C-H in CCCOC(=O)CC 99.5, Cl-H in hydrogen chloride, Cl 103.0; formed C-Cl in CCC(=O)OCC(C)Cl 84.9, H-H in hydrogen, [H][H] 104.1; ΔH 202.5 - 189.0 = 13.5 kcal/mol

CCCOC(=O)CC=O + hydrogen chloride, Cl → O=CCC(=O)OCCl + ethane, CC; broken C-C in CCCOC(=O)CC=O 89.9, Cl-H in hydrogen chloride, Cl 103.0; formed C-Cl in O=CCC(=O)OCCl 82.4, C-H in ethane, CC 101.0; ΔH 192.9 - 183.4 = 9.5 kcal/mol

CCCOC(=O)CCN + chloromethane, CCl → ethylamine, CCN + CCCOC(=O)CCl; broken C-C in CCCOC(=O)CCN 80.4, C-Cl in chloromethane, CCl 83.6; formed C-C in ethylamine, CCN 82.5, C-Cl in CCCOC(=O)CCl 76.5; ΔH 164.0 - 159.0 = 5.0 kcal/mol